Computed positions (bohr), molecules relaxed and distorted. Atoms in the order of the SMILES, hydrogens last

# C=C(C)C/N=C/Cl

0.0089 hartree higher:
atom x y z
C1 -0.312 3.483 -1.164
C2 0.709 1.153 -0.981
C3 1.651 -0.326 -3.165
C4 0.726 -0.156 1.611
N5 -0.565 -2.534 1.517
C6 -2.429 -2.693 3.084
Cl7 -4.250 -5.307 3.170
H8 -0.980 4.456 0.389
H9 -0.412 4.417 -3.013
H10 1.565 0.709 -4.862
H11 0.722 -2.115 -3.345
H12 3.662 -0.779 -2.831
H13 2.709 -0.568 2.072
H14 0.128 1.212 3.084
H15 -3.005 -1.200 4.298

Relaxed:
atom x y z
C1 -0.286 3.475 -1.205
C2 0.682 1.162 -0.955
C3 1.713 -0.328 -3.126
C4 0.792 -0.081 1.600
N5 -0.598 -2.466 1.561
C6 -2.419 -2.632 3.064
Cl7 -4.264 -5.326 3.200
H8 -1.027 4.497 0.405
H9 -0.356 4.403 -3.023
H10 1.541 0.715 -4.888
H11 0.719 -2.122 -3.305
H12 3.704 -0.773 -2.816
H13 2.754 -0.549 2.046
H14 0.084 1.215 3.050
H15 -3.041 -1.187 4.391

# O=C1[C@H](Cl)CC[C@@H]1c1ccncc1

Relaxed:
atom x y z
O1 -4.717 -1.170 -0.065
C2 -2.715 -1.741 0.836
C3 -2.337 -2.972 3.432
Cl4 -2.476 -0.450 5.693
C5 0.309 -4.064 3.303
C6 1.764 -2.167 1.668
C7 -0.120 -1.455 -0.422
C8 0.286 1.073 -1.634
C9 1.061 1.293 -4.132
C10 1.466 3.683 -5.146
N11 1.149 5.824 -3.857
C12 0.388 5.597 -1.459
C13 -0.063 3.301 -0.275
H14 -3.845 -4.277 3.902
H15 1.136 -4.359 5.159
H16 0.201 -5.889 2.342
H17 3.510 -2.940 0.910
H18 2.233 -0.496 2.777
H19 -0.077 -2.914 -1.889
H20 1.347 -0.369 -5.287
H21 2.073 3.883 -7.088
H22 0.122 7.349 -0.434
H23 -0.691 3.261 1.672

0.0467 hartree higher:
atom x y z
O1 -4.664 -1.064 -0.124
C2 -2.624 -1.802 0.760
C3 -2.364 -3.005 3.483
Cl4 -2.546 -0.247 5.562
C5 0.307 -4.011 3.337
C6 1.717 -2.081 1.691
C7 -0.227 -1.322 -0.347
C8 0.339 1.031 -1.657
C9 1.101 1.261 -4.108
C10 1.558 3.734 -5.219
N11 1.182 5.785 -3.921
C12 0.327 5.553 -1.498
C13 -0.087 3.391 -0.265
H14 -3.750 -4.224 3.927
H15 1.269 -4.473 5.073
H16 0.272 -5.855 2.408
H17 3.596 -2.992 0.983
H18 2.293 -0.572 2.766
H19 -0.166 -2.801 -1.803
H20 1.277 -0.260 -5.237
H21 2.119 3.888 -7.206
H22 0.165 7.307 -0.397
H23 -0.611 3.186 1.602

# CC(=O)NCC(=O)O/N=C\c1ccc(F)cc1

Relaxed:
atom x y z
C1 1.051 6.065 9.464
C2 1.290 3.657 7.959
O3 1.987 1.669 8.895
N4 0.650 3.826 5.485
C5 0.722 1.631 3.890
C6 -0.176 2.401 1.302
O7 -0.817 4.500 0.739
O8 -0.271 0.596 -0.525
N9 0.534 -1.799 0.342
C10 0.442 -3.464 -1.416
C11 -0.301 -3.405 -4.079
C12 -0.039 -5.702 -5.373
C13 -0.662 -5.928 -7.904
C14 -1.568 -3.810 -9.140
F15 -2.181 -3.993 -11.585
C16 -1.860 -1.508 -7.934
C17 -1.227 -1.302 -5.399
H18 -0.551 5.879 10.739
H19 0.780 7.722 8.281
H20 2.742 6.295 10.607
H21 0.044 5.452 4.713
H22 2.619 0.840 3.759
H23 -0.465 0.115 4.619
H24 1.070 -5.286 -0.716
H25 0.675 -7.336 -4.371
H26 -0.460 -7.689 -8.913
H27 -2.579 0.090 -8.980
H28 -1.448 0.488 -4.461

0.0063 hartree higher:
atom x y z
C1 1.051 6.065 9.464
C2 1.290 3.657 7.959
O3 1.987 1.669 8.895
N4 0.650 3.826 5.485
C5 0.722 1.631 3.890
C6 -0.176 2.401 1.302
O7 -0.817 4.500 0.739
O8 -0.271 0.596 -0.525
N9 0.534 -1.799 0.342
C10 0.442 -3.464 -1.416
C11 -0.301 -3.405 -4.079
C12 -0.039 -5.702 -5.373
C13 -0.662 -5.928 -7.904
C14 -1.568 -3.810 -9.140
F15 -2.181 -3.993 -11.585
C16 -1.860 -1.508 -7.934
C17 -1.227 -1.302 -5.399
H18 -0.551 5.879 10.739
H19 0.780 7.722 8.281
H20 2.742 6.295 10.607
H21 0.044 5.452 4.713
H22 2.619 0.840 3.759
H23 -0.465 0.115 4.619
H24 1.070 -5.286 -0.716
H25 0.675 -7.336 -4.371
H26 -0.460 -7.689 -8.913
H27 -2.652 0.250 -9.084
H28 -1.448 0.488 -4.461